## Calculated geometry and vibrations (isolated molecules, Å, at the energy minimum)

### O=S(=O)(N[C@H]1NC[C@@H]2CC[C@@H]2S1)c1ccccc1O, C12H16N2O3S2

Frequencies (harmonic, cm-1): 36, 40, 56, 63, 107, 161, 162, 191, 192, 223, 261, 306, 312, 319, 327, 349, 378, 411, 444, 448, 494, 500, 539, 557, 570, 590, 607, 628, 676, 692, 702, 728, 736, 743, 762, 772, 800, 854, 877, 895, 900, 912, 934, 941, 971, 987, 1000, 1037, 1045, 1052, 1087, 1089, 1109, 1142, 1148, 1165, 1184, 1199, 1204, 1232, 1249, 1250, 1267, 1273, 1285, 1288, 1292, 1318, 1340, 1355, 1364, 1383, 1396, 1415, 1422, 1481, 1482, 1499, 1502, 1513, 1515, 1630, 1658, 3041, 3054, 3064, 3066, 3070, 3096, 3102, 3123, 3134, 3189, 3206, 3212, 3225, 3555, 3559, 3620
Zero-point energy: 176.3 kcal/mol
Entropy at 298.15 K (vibrations below 60 cm^-1 counted as 60): 544.4 J/(mol K)
Rotational constants (GHz): 0.529, 0.247, 0.210

35
O=S(=O)(N[C@H]1NC[C@@H]2CC[C@@H]2S1)c1ccccc1O C12H16N2O3S2
H -2.611 -0.873 -2.600
C -1.807 -1.261 -0.598
C 2.169 0.099 1.996
C -3.922 -1.090 -0.865
C -2.763 -1.562 -1.771
H 0.143 -0.787 0.141
H 0.142 -1.478 -1.468
H -4.733 -0.522 -1.315
H 1.224 1.278 3.139
H 2.728 1.265 -1.146
H 4.212 -2.289 0.738
O 1.027 2.848 2.201
C -2.887 -0.310 -0.021
H -0.464 0.558 -2.377
H -0.818 2.516 -1.296
N -0.450 1.721 0.633
H -3.014 -0.291 1.058
C -0.960 1.593 -0.732
N -0.237 0.550 -1.393
C 3.572 -0.549 -0.348
H -2.790 -2.582 -2.146
C 3.621 -1.385 0.769
C 2.935 -1.067 1.928
O 1.532 0.357 3.154
O 1.435 3.170 -0.233
C 2.098 0.920 0.861
H -4.332 -1.916 -0.284
S -2.773 1.385 -0.659
H -1.093 2.178 1.267
H 4.121 -0.797 -1.243
S 1.066 2.330 0.857
H -1.777 -2.134 0.058
H 2.983 -1.696 2.805
C 2.806 0.602 -0.298
C -0.384 -0.782 -0.814

### CC(C)(C)c1cccc(C=O)n1, C10H13NO

Frequencies (harmonic, cm-1): 41, 86, 140, 149, 212, 238, 258, 277, 319, 322, 323, 329, 387, 423, 438, 517, 543, 618, 649, 741, 763, 825, 836, 917, 938, 950, 958, 965, 1009, 1015, 1024, 1049, 1053, 1106, 1165, 1192, 1247, 1253, 1260, 1306, 1328, 1376, 1394, 1398, 1427, 1457, 1484, 1490, 1497, 1500, 1507, 1514, 1532, 1618, 1635, 1762, 2975, 3029, 3031, 3034, 3103, 3105, 3107, 3112, 3130, 3133, 3193, 3219, 3224
Zero-point energy: 131.7 kcal/mol
Entropy at 298.15 K (vibrations below 60 cm^-1 counted as 60): 439.1 J/(mol K)
Rotational constants (GHz): 1.804, 0.600, 0.499

25
CC(C)(C)c1cccc(C=O)n1 C10H13NO
H 0.659 -2.024 -3.382
O 3.192 -1.579 -3.007
N 1.065 -0.254 -0.551
H 1.195 2.017 0.690
H -1.758 -1.794 -2.683
C -1.249 -0.672 -0.923
C -0.211 -0.124 -0.167
H -2.353 -0.230 1.649
C -0.959 -1.367 -2.093
H -2.275 -0.561 -0.606
H -2.482 1.275 0.724
C 0.138 2.063 0.942
C -0.432 0.653 1.122
H 1.381 -0.128 2.016
H -2.008 1.315 2.419
H -0.067 -1.064 2.405
C 0.321 -0.057 2.251
C 1.331 -0.921 -1.674
C 2.775 -1.013 -2.024
H -0.384 2.594 0.145
C -1.908 0.753 1.491
H 0.021 2.631 1.865
H 3.443 -0.515 -1.303
C 0.361 -1.499 -2.486
H 0.204 0.500 3.181

### CO[C@H]1CCC[C@@H](Oc2nnc[nH]2)C1, C9H15N3O2

Frequencies (harmonic, cm-1): 47, 51, 61, 86, 132, 175, 191, 241, 267, 299, 318, 348, 391, 448, 473, 481, 499, 516, 590, 667, 727, 762, 811, 822, 867, 896, 931, 945, 956, 968, 1003, 1024, 1053, 1063, 1077, 1085, 1096, 1124, 1152, 1169, 1184, 1198, 1227, 1246, 1251, 1280, 1288, 1314, 1346, 1348, 1380, 1384, 1394, 1403, 1408, 1419, 1473, 1482, 1490, 1496, 1500, 1503, 1515, 1520, 1555, 1619, 2959, 3005, 3028, 3038, 3038, 3042, 3061, 3067, 3091, 3097, 3100, 3118, 3139, 3278, 3682
Zero-point energy: 155.5 kcal/mol
Entropy at 298.15 K (vibrations below 60 cm^-1 counted as 60): 476.9 J/(mol K)
Rotational constants (GHz): 1.182, 0.397, 0.318

29
CO[C@H]1CCC[C@@H](Oc2nnc[nH]2)C1 C9H15N3O2
H -0.277 0.390 4.424
H 1.445 -1.136 -3.102
H -0.871 -1.153 0.325
H -0.601 2.679 -1.712
N -1.002 0.497 3.740
C 0.396 0.159 -1.762
C 1.235 -2.135 -1.189
H 1.326 0.934 0.003
H 2.148 -1.393 0.624
H 2.027 -2.860 -1.374
O 0.156 -0.439 1.960
H 2.432 -0.450 -1.819
H 0.296 -2.614 -1.480
H -1.270 1.712 -3.042
N -2.905 0.984 2.759
C -0.368 2.204 -2.666
C 1.184 -1.793 0.298
C -2.257 1.025 3.884
H -0.422 1.229 -0.061
N -2.058 0.406 1.812
C 1.456 -0.889 -2.041
C 0.361 0.504 -0.276
O 0.700 1.287 -2.560
C -0.946 0.131 2.433
H 0.976 -2.680 0.896
H -0.588 -0.233 -2.060
C 0.119 -0.749 0.545
H -2.635 1.414 4.812
H -0.058 2.968 -3.373

### CC(=O)CC(=O)OC(F)(F)F, C5H5F3O3

Frequencies (harmonic, cm-1): 27, 47, 49, 104, 116, 160, 179, 285, 368, 390, 438, 460, 534, 557, 588, 632, 684, 777, 840, 860, 892, 960, 1006, 1055, 1157, 1198, 1219, 1269, 1289, 1298, 1350, 1402, 1456, 1475, 1486, 1787, 1868, 3048, 3075, 3118, 3134, 3171
Zero-point energy: 65.5 kcal/mol
Entropy at 298.15 K (vibrations below 60 cm^-1 counted as 60): 440.3 J/(mol K)
Rotational constants (GHz): 2.326, 0.617, 0.579

16
CC(=O)CC(=O)OC(F)(F)F C5H5F3O3
O -1.451 1.268 -1.140
H 1.182 -0.523 -0.988
C 0.279 -2.786 0.399
C 0.104 -0.543 -0.830
C 0.082 2.878 0.398
H -0.365 -1.013 -1.693
F 1.051 3.360 1.155
H -0.194 -3.323 -0.424
C -0.434 0.848 -0.689
F -1.048 2.918 1.077
H 1.355 -2.816 0.231
H 0.036 -3.267 1.340
F -0.035 3.645 -0.674
O -0.804 -0.882 1.348
C -0.203 -1.363 0.419
O 0.444 1.597 0.071

### C/N=C/c1ccc([N+](=O)[O-])cc1, C8H8N2O2

Frequencies (harmonic, cm-1): 46, 60, 110, 119, 184, 204, 254, 297, 348, 416, 419, 496, 505, 534, 638, 698, 698, 764, 848, 853, 874, 886, 964, 990, 1009, 1032, 1036, 1118, 1132, 1139, 1159, 1190, 1247, 1322, 1346, 1385, 1394, 1442, 1444, 1488, 1508, 1533, 1586, 1650, 1652, 1707, 3000, 3010, 3097, 3119, 3186, 3214, 3237, 3238
Zero-point energy: 95.5 kcal/mol
Entropy at 298.15 K (vibrations below 60 cm^-1 counted as 60): 428.8 J/(mol K)
Rotational constants (GHz): 3.571, 0.407, 0.366

20
C/N=C/c1ccc([N+](=O)[O-])cc1 C8H8N2O2
O -0.071 0.806 -4.476
C 1.076 -1.720 3.445
C -1.193 1.486 -1.184
H -1.892 2.277 -1.405
C -0.059 0.020 0.369
H 0.435 -1.119 4.099
N 0.955 -1.363 2.048
O -1.550 2.218 -3.761
C -0.491 0.880 -2.211
H -0.430 0.098 2.525
C -0.967 1.047 0.114
C 0.420 -0.145 -1.989
H 1.330 -1.369 -0.475
H 0.941 -0.584 -2.825
H -1.501 1.506 0.935
H 0.823 -2.772 3.563
C 0.151 -0.426 1.756
C 0.633 -0.574 -0.691
H 2.114 -1.600 3.751
N -0.722 1.336 -3.588